# Reaction enthalpies from bond strengths (computed, isolated molecules, 298.15 K, bond dissociation enthalpies in kJ/mol, ±2 kJ/mol)

O=CCC(S)CF + hydrogen chloride (Cl) → O=CCCl + FCCS: ΔH 48.0 kJ/mol
  broken: C-C in O=CCC(S)CF 323.1, Cl-H in hydrogen chloride (Cl) 431.1
  formed: C-Cl in O=CCCl 312.3, C-H in FCCS 393.9

Cc1cccc(N(C)C)c1 + hydrogen chloride (Cl) → Cc1cccc(Cl)c1 + dimethylamine (CNC): ΔH 26.4 kJ/mol
  broken: C-N in Cc1cccc(N(C)C)c1 393.5, Cl-H in hydrogen chloride (Cl) 431.1
  formed: C-Cl in Cc1cccc(Cl)c1 405.6, N-H in dimethylamine (CNC) 392.6

C#Cc1cccc(OCC)c1 + hydrogen bromide (Br) → C#Cc1cccc(OCBr)c1 + methane (C): ΔH 13.8 kJ/mol
  broken: C-C in C#Cc1cccc(OCC)c1 372.9, Br-H in hydrogen bromide (Br) 364.7
  formed: C-Br in C#Cc1cccc(OCBr)c1 285.8, C-H in methane (C) 438.0